# Calculated isomers (gas phase, 298.15 K)

## C18H27N3 (±1.3 kJ/mol)

isomer,ΔH relative to the lowest isomer listed (kJ/mol)
c1ccc(NC[C@@H]2C[C@@H]3NCC[C@H]3C[C@@H]3CCN[C@H]23)cc1,8.6
c1ccc(NC[C@@H]2C[C@@H]3NCC[C@H]3C[C@H]3CCN[C@H]32)cc1,5.2
c1ccc(NC[C@@H]2C[C@@H]3NCC[C@H]3C[C@H]3CCN[C@@H]32)cc1,3.3
c1ccc(NC[C@@H]2C[C@H]3NCC[C@@H]3C[C@@H]3CCN[C@@H]23)cc1,0.0

## C12H12FN3O4 (±1.3 kJ/mol)

isomer,ΔH relative to the lowest isomer listed (kJ/mol)
CC(=O)c1ncnnc1C(=O)[C@@]1(C(C)=O)OCC[C@H]1F,9.5
CC(=O)c1ncnnc1C(=O)[C@@]1(C(C)=O)OCC[C@@H]1F,0.0

## C11H11F3O (±3 kJ/mol)

isomer,ΔH relative to the lowest isomer listed (kJ/mol)
COC/C=C/c1ccc(C(F)(F)F)cc1,115.5
Cc1ccc(/C=C/OCC(F)(F)F)cc1,95.0
OCC/C=C/c1ccc(C(F)(F)F)cc1,69.2
C[C@@H](O)/C=C/c1ccc(C(F)(F)F)cc1,57.4
Cc1ccc(/C=C/[C@@H](O)C(F)(F)F)cc1,57.4
CC[C@@H](C=O)c1ccc(C(F)(F)F)cc1,30.5
O=CCCCc1ccc(C(F)(F)F)cc1,29.5
C[C@@H](CC=O)c1ccc(C(F)(F)F)cc1,29.3
O=C[C@@H](Cc1ccccc1)CC(F)(F)F,23.5
O=C(CCc1ccccc1)CC(F)(F)F,10.5
Cc1ccc(CC(=O)CC(F)(F)F)cc1,2.6
CC(=O)CCc1ccc(C(F)(F)F)cc1,0.0

## C14H24O (±1 kJ/mol)

isomer,ΔH relative to the lowest isomer listed (kJ/mol)
C[C@@H]1CCCCC[C@H]2CCC[C@@H](C=O)[C@H]21,3.8
C[C@@H]1CCCCC[C@@H]2CCC[C@@H](C=O)[C@@H]21,3.6
C[C@@H]1CCCCC[C@@H]2CCC[C@@H](C=O)[C@H]21,0.5
C[C@@H]1CCCCC[C@H]2CCC[C@H](C=O)[C@@H]21,0.0

## C15H12O2 (±3 kJ/mol)

isomer,ΔH relative to the lowest isomer listed (kJ/mol)
c1ccc(C(c2ccco2)c2ccco2)cc1,76.6
c1ccc(Cc2ccc(-c3ccco3)o2)cc1,54.9
COc1cc2ccc(-c3ccccc3)cc2o1,0.0

## C11H19NO2S2 (±3 kJ/mol)

isomer,ΔH relative to the lowest isomer listed (kJ/mol)
O=C[C@@H]1C[C@@H](SCN2CC[C@H](O)C2)CCS1,99.4
CS[C@@]12CCS[C@@H]1O[C@@H]1NCCC[C@@H]1CO2,92.7
CC(C)c1scnc1S(=O)(=O)CC(C)(C)C,50.9
CS[C@@]1(OC(=O)[C@@H]2CCCCN2)CCCS1,18.5
CC(C)[C@@]12CCCCS[C@@H]1SN(C(=O)O)C2,0.0

## C4H8BrNO4S (±2 kJ/mol)

isomer,ΔH relative to the lowest isomer listed (kJ/mol)
CS(=O)(=O)[C@@H](N)C(=O)OCBr,18.2
CS(=O)(=O)COC(=O)[C@@H](N)Br,8.0
CC(=O)OCS(=O)(=O)NCBr,0.0

## C11H18F2N5O2P (±1.3 kJ/mol)

isomer,ΔH relative to the lowest isomer listed (kJ/mol)
CP(C)[C@@H]1CN(C(F)F)[C@@](COc2cnncn2)(NO)C1,1.0
CP(C)[C@@H]1CN(C(F)F)[C@](COc2cnncn2)(NO)C1,0.0